Reaction enthalpies from bond strengths, computed (gas phase, 298.15 K, bond dissociation enthalpies in kJ/mol, ±2 kJ/mol)

N#CCC=CC[SiH3] + bromine (BrBr) -> [SiH3]CC=CBr + N#CCBr; broken C-C in N#CCC=CC[SiH3] 395.3, Br-Br in bromine (BrBr) 192.5; formed C-Br in [SiH3]CC=CBr 342.5, C-Br in N#CCBr 242.7; ΔH 587.8 - 585.2 = 2.6 kJ/mol

O=Cc1cc(S)n[nH]1 + chlorine (ClCl) -> hydrogen chloride (Cl) + O=Cc1[nH]nc(S)c1Cl; broken H-C in O=Cc1cc(S)n[nH]1 508.4, Cl-Cl in chlorine (ClCl) 242.0; formed H-Cl in hydrogen chloride (Cl) 431.1, C-Cl in O=Cc1[nH]nc(S)c1Cl 426.1; ΔH 750.4 - 857.2 = -106.8 kJ/mol